# Calculated bond lengths and angles (gas phase, atoms numbered as in the SMILES, hydrogens last)

## COCOC(=O)C(O)O

| bond | length (Å) |
| --- | --- |
| C1-O2 | 1.421 |
| O2-C3 | 1.373 |
| C3-O4 | 1.442 |
| O4-C5 | 1.333 |
| C5=O6 | 1.205 |
| C5-C7 | 1.528 |
| C7-O8 | 1.384 |
| C7-O9 | 1.406 |
| C1-H10 | 1.093 |
| C1-H11 | 1.085 |
| C1-H12 | 1.089 |
| C3-H13 | 1.090 |
| C3-H14 | 1.084 |
| C7-H15 | 1.087 |
| O8-H16 | 0.967 |
| O9-H17 | 0.962 |

| angle | value (degrees) |
| --- | --- |
| C1-O2-C3 | 113.1 |
| O2-C3-O4 | 111.3 |
| C3-O4-C5 | 115.6 |
| O4-C5-O6 | 125.8 |
| O4-C5-C7 | 111.9 |
| O6-C5-C7 | 122.3 |
| C5-C7-O8 | 108.9 |
| C5-C7-O9 | 108.5 |
| O8-C7-O9 | 112.7 |

## COCOC(=O)[C@H](O)S

| bond | length (Å) |
| --- | --- |
| C1-O2 | 1.422 |
| O2-C3 | 1.365 |
| C3-O4 | 1.452 |
| O4-C5 | 1.323 |
| C5=O6 | 1.209 |
| C5-C7 | 1.515 |
| C7-O8 | 1.386 |
| C7-S9 | 1.830 |
| C1-H10 | 1.084 |
| C1-H11 | 1.089 |
| C1-H12 | 1.092 |
| C3-H13 | 1.093 |
| C3-H14 | 1.085 |
| C7-H15 | 1.087 |
| O8-H16 | 0.966 |
| S9-H17 | 1.339 |

| angle | value (degrees) |
| --- | --- |
| C1-O2-C3 | 112.9 |
| O2-C3-O4 | 107.9 |
| C3-O4-C5 | 115.1 |
| O4-C5-O6 | 125.2 |
| O4-C5-C7 | 113.1 |
| O6-C5-C7 | 121.7 |
| C5-C7-O8 | 110.1 |
| C5-C7-S9 | 107.7 |
| O8-C7-S9 | 114.4 |

## COCOC(=O)[C@H](O)c1ccccc1

| bond | length (Å) |
| --- | --- |
| C1-O2 | 1.422 |
| O2-C3 | 1.373 |
| C3-O4 | 1.440 |
| O4-C5 | 1.338 |
| C5=O6 | 1.204 |
| C5-C7 | 1.521 |
| C7-O8 | 1.401 |
| C7-C9 | 1.515 |
| C9:C10 | 1.392 |
| C10:C11 | 1.391 |
| C11:C12 | 1.391 |
| C12:C13 | 1.391 |
| C13:C14 | 1.390 |
| C14:C9 | 1.392 |
| C1-H15 | 1.090 |
| C1-H16 | 1.093 |
| C1-H17 | 1.085 |
| C3-H18 | 1.091 |
| C3-H19 | 1.084 |
| C7-H20 | 1.093 |
| O8-H21 | 0.966 |
| C10-H22 | 1.082 |
| C11-H23 | 1.081 |
| C12-H24 | 1.081 |
| C13-H25 | 1.081 |
| C14-H26 | 1.081 |

| angle | value (degrees) |
| --- | --- |
| C1-O2-C3 | 113.2 |
| O2-C3-O4 | 111.2 |
| C3-O4-C5 | 115.6 |
| O4-C5-O6 | 125.5 |
| O4-C5-C7 | 111.8 |
| O6-C5-C7 | 122.7 |
| C5-C7-O8 | 108.9 |
| C5-C7-C9 | 108.4 |
| O8-C7-C9 | 112.5 |
| C7-C9-C10 | 120.4 |
| C7-C9-C14 | 119.9 |
| C10-C9-C14 | 119.6 |
| C9-C10-C11 | 120.3 |
| C10-C11-C12 | 120.0 |

## CS(=O)(=O)[C@H](O)C(=O)OCCN

| bond | length (Å) |
| --- | --- |
| C1-S2 | 1.762 |
| S2=O3 | 1.435 |
| S2=O4 | 1.434 |
| S2-C5 | 1.830 |
| C5-O6 | 1.384 |
| C5-C7 | 1.519 |
| C7=O8 | 1.205 |
| C7-O9 | 1.319 |
| O9-C10 | 1.452 |
| C10-C11 | 1.509 |
| C11-N12 | 1.457 |
| C1-H13 | 1.088 |
| C1-H14 | 1.084 |
| C1-H15 | 1.086 |
| C5-H16 | 1.089 |
| O6-H17 | 0.969 |
| C10-H18 | 1.086 |
| C10-H19 | 1.085 |
| C11-H20 | 1.096 |
| C11-H21 | 1.091 |
| N12-H22 | 1.014 |
| N12-H23 | 1.010 |

| angle | value (degrees) |
| --- | --- |
| C1-S2-O3 | 108.9 |
| C1-S2-O4 | 108.9 |
| C1-S2-C5 | 102.1 |
| O3-S2-O4 | 119.9 |
| O3-S2-C5 | 108.5 |
| O4-S2-C5 | 107.1 |
| S2-C5-O6 | 109.7 |
| S2-C5-C7 | 106.3 |
| O6-C5-C7 | 110.6 |
| C5-C7-O8 | 120.6 |
| C5-C7-O9 | 111.7 |
| O8-C7-O9 | 127.6 |
| C7-O9-C10 | 116.6 |
| O9-C10-C11 | 108.3 |

## CS(=O)(=O)[C@H](O)C(=O)OCCO

| bond | length (Å) |
| --- | --- |
| C1-S2 | 1.761 |
| S2=O3 | 1.438 |
| S2=O4 | 1.432 |
| S2-C5 | 1.831 |
| C5-O6 | 1.382 |
| C5-C7 | 1.518 |
| C7=O8 | 1.204 |
| C7-O9 | 1.322 |
| O9-C10 | 1.449 |
| C10-C11 | 1.513 |
| C11-O12 | 1.407 |
| C1-H13 | 1.085 |
| C1-H14 | 1.086 |
| C1-H15 | 1.088 |
| C5-H16 | 1.089 |
| O6-H17 | 0.968 |
| C10-H18 | 1.085 |
| C10-H19 | 1.087 |
| C11-H20 | 1.090 |
| C11-H21 | 1.095 |
| O12-H22 | 0.965 |

| angle | value (degrees) |
| --- | --- |
| C1-S2-O3 | 108.8 |
| C1-S2-O4 | 109.1 |
| C1-S2-C5 | 102.1 |
| O3-S2-O4 | 119.9 |
| O3-S2-C5 | 108.7 |
| O4-S2-C5 | 106.9 |
| S2-C5-O6 | 109.3 |
| S2-C5-C7 | 105.9 |
| O6-C5-C7 | 111.4 |
| C5-C7-O8 | 121.0 |
| C5-C7-O9 | 111.4 |
| O8-C7-O9 | 127.6 |
| C7-O9-C10 | 116.5 |
| O9-C10-C11 | 108.0 |

## CS(=O)(=O)[C@H](O)C(=O)OCCc1ccccc1

| bond | length (Å) |
| --- | --- |
| C1-S2 | 1.763 |
| S2=O3 | 1.434 |
| S2=O4 | 1.434 |
| S2-C5 | 1.829 |
| C5-O6 | 1.385 |
| C5-C7 | 1.521 |
| C7=O8 | 1.205 |
| C7-O9 | 1.316 |
| O9-C10 | 1.445 |
| C10-C11 | 1.515 |
| C11-C12 | 1.505 |
| C12:C13 | 1.394 |
| C13:C14 | 1.391 |
| C14:C15 | 1.390 |
| C15:C16 | 1.391 |
| C16:C17 | 1.390 |
| C17:C12 | 1.396 |
| C1-H18 | 1.086 |
| C1-H19 | 1.088 |
| C1-H20 | 1.084 |
| C5-H21 | 1.091 |
| O6-H22 | 0.969 |
| C10-H23 | 1.089 |
| C10-H24 | 1.088 |
| C11-H25 | 1.091 |
| C11-H26 | 1.090 |
| C13-H27 | 1.083 |
| C14-H28 | 1.081 |
| C15-H29 | 1.081 |
| C16-H30 | 1.081 |
| C17-H31 | 1.082 |

| angle | value (degrees) |
| --- | --- |
| C1-S2-O3 | 108.8 |
| C1-S2-O4 | 108.6 |
| C1-S2-C5 | 102.1 |
| O3-S2-O4 | 120.4 |
| O3-S2-C5 | 107.3 |
| O4-S2-C5 | 108.2 |
| S2-C5-O6 | 110.2 |
| S2-C5-C7 | 107.3 |
| O6-C5-C7 | 110.2 |
| C5-C7-O8 | 121.0 |
| C5-C7-O9 | 111.8 |
| O8-C7-O9 | 127.2 |
| C7-O9-C10 | 116.8 |
| O9-C10-C11 | 106.7 |